Bonds broken and formed, calculated (isolated molecules, 298.15 K, bond dissociation enthalpies in kJ/mol, from a machine-learned potential, ±3 kJ/mol)

CC(C)(C)c1cccc(OC[N+](=O)[O-])c1 + [H][H] → CC(C)(C)c1ccccc1 + O=[N+]([O-])CO
Broken: C-O in CC(C)(C)c1cccc(OC[N+](=O)[O-])c1 425.1, H-H in [H][H] 435.4
Formed: C-H in CC(C)(C)c1ccccc1 469.8, O-H in O=[N+]([O-])CO 453.5
ΔH = 860.5 - 923.3 = -62.8 kJ/mol